Computed geometry and vibrations (gas phase, Å, at the energy minimum):

CC(C)[C@H](N)[C@@H]1[C@H](N)[C@H](N)NC[C@@H]1F, C9H21FN4

Vibrational wavenumbers, cm⁻¹: 68, 78, 118, 122, 140, 209, 219, 228, 239, 252, 257, 270, 284, 298, 306, 337, 349, 363, 384, 405, 487, 511, 546, 579, 649, 677, 772, 805, 818, 838, 876, 893, 894, 914, 929, 946, 958, 976, 985, 1017, 1037, 1046, 1066, 1114, 1123, 1139, 1158, 1174, 1181, 1187, 1210, 1224, 1264, 1286, 1304, 1324, 1353, 1357, 1360, 1370, 1376, 1391, 1393, 1398, 1407, 1414, 1424, 1427, 1434, 1474, 1493, 1493, 1505, 1514, 1517, 1640, 1657, 1671, 2940, 2997, 3006, 3025, 3027, 3036, 3059, 3072, 3093, 3101, 3106, 3107, 3109, 3113, 3498, 3499, 3502, 3502, 3590, 3591, 3592
Zero-point energy: 199.4 kcal/mol
Entropy at 298.15 K (vibrations below 60 cm^-1 counted as 60): 499.9 J/(mol K)
Rotational constants (GHz): 1.043, 0.490, 0.408

35
C9H21FN4
C -1.7262 2.9963 0.7828
C -1.4313 1.5183 0.5544
C -2.6927 0.7957 0.0927
C -0.2455 1.3456 -0.4119
N -0.4568 1.9029 -1.7509
C 0.1888 -0.1180 -0.5782
C 0.3280 -0.8887 0.7404
N 1.1725 -0.1712 1.6866
C 0.8024 -2.3206 0.4316
N 0.9989 -3.0438 1.6752
N 2.0524 -2.3722 -0.3012
C 1.9442 -1.6522 -1.5619
C 1.4570 -0.2242 -1.4188
F 2.4896 0.5108 -0.8011
H -2.0941 3.4731 -0.1276
H -0.8327 3.5291 1.1104
H -2.4920 3.1218 1.5480
H -1.1122 1.0975 1.5097
H -3.0543 1.1943 -0.8577
H -3.4936 0.9320 0.8191
H -2.5376 -0.2765 -0.0296
H 0.5968 1.8875 0.0210
H -0.5028 2.9115 -1.7119
H -1.3398 1.5852 -2.1319
H -0.5816 -0.6302 -1.1694
H -0.6665 -0.9798 1.1919
H 2.0185 0.1464 1.2332
H 1.4453 -0.8060 2.4274
H 0.0456 -2.7815 -0.2216
H 0.1186 -3.1670 2.1589
H 1.3694 -3.9622 1.4687
H 2.7767 -1.9542 0.2735
H 1.2446 -2.1897 -2.2079
H 2.9146 -1.6517 -2.0557
H 1.2957 0.2416 -2.3883

C=CO[C@H](/C=C\SC)CC(=O)O, C8H12O3S

Vibrational wavenumbers, cm⁻¹: 14, 34, 42, 47, 56, 71, 128, 140, 165, 198, 210, 287, 367, 413, 441, 476, 523, 580, 622, 642, 683, 704, 722, 739, 778, 849, 861, 904, 950, 966, 978, 992, 1000, 1060, 1115, 1126, 1161, 1208, 1214, 1258, 1289, 1332, 1341, 1356, 1370, 1398, 1428, 1442, 1462, 1478, 1491, 1652, 1698, 1821, 3027, 3052, 3063, 3129, 3145, 3155, 3158, 3160, 3177, 3182, 3276, 3769
Zero-point energy: 119.5 kcal/mol
Entropy at 298.15 K (vibrations below 60 cm^-1 counted as 60): 512.0 J/(mol K)
Rotational constants (GHz): 0.913, 0.480, 0.358

24
C8H12O3S
C 3.2545 0.2410 1.8137
C 2.2245 0.3092 0.9762
O 1.5234 -0.7983 0.6072
C 0.2693 -0.5237 -0.0131
C -0.7324 -0.0809 1.0066
C -1.7071 0.8026 0.7677
S -2.0000 1.5274 -0.7962
C -2.9690 2.9581 -0.2857
C -0.1407 -1.8109 -0.7010
C 0.7846 -2.1346 -1.8440
O 1.3508 -1.3255 -2.5292
O 0.8838 -3.4627 -2.0484
H 3.8105 1.1352 2.0413
H 3.5533 -0.6957 2.2588
H 1.9009 1.2371 0.5182
H 0.4031 0.2525 -0.7741
H -0.6548 -0.5337 1.9873
H -2.4119 1.0691 1.5457
H -3.8495 2.6420 0.2683
H -2.3695 3.6388 0.3122
H -3.2843 3.4619 -1.1956
H -0.1598 -2.6350 0.0091
H -1.1451 -1.6990 -1.1141
H 1.4655 -3.5749 -2.8109

CC(=O)[C@H]1[C@H]2CCS[C@H]2[C@H]1S(=O)(=O)c1ccccc1N, C14H17NO3S2

Vibrational wavenumbers, cm⁻¹: 34, 44, 59, 62, 77, 94, 142, 143, 170, 189, 214, 225, 236, 264, 279, 312, 347, 355, 385, 423, 444, 450, 472, 486, 527, 533, 553, 575, 586, 618, 642, 650, 684, 703, 703, 717, 746, 769, 782, 854, 858, 868, 875, 891, 938, 965, 973, 998, 1000, 1011, 1024, 1044, 1051, 1055, 1078, 1096, 1122, 1136, 1152, 1162, 1176, 1180, 1181, 1196, 1212, 1239, 1258, 1277, 1284, 1301, 1309, 1321, 1338, 1349, 1357, 1364, 1371, 1395, 1472, 1478, 1486, 1493, 1497, 1520, 1624, 1645, 1668, 1767, 3045, 3054, 3058, 3081, 3088, 3092, 3114, 3140, 3142, 3145, 3159, 3174, 3195, 3211, 3226, 3528, 3651
Zero-point energy: 185.4 kcal/mol
Entropy at 298.15 K (vibrations below 60 cm^-1 counted as 60): 579.1 J/(mol K)
Rotational constants (GHz): 0.525, 0.256, 0.210

37
C14H17NO3S2
C 0.8634 -1.1526 3.4182
C 0.5100 0.2538 2.9994
O 1.1229 1.2008 3.4366
C -0.7186 0.4265 2.1157
C -1.1446 1.8215 1.5714
C -0.2543 3.0485 1.7284
C 0.9341 2.8768 0.7940
S 0.2251 2.2417 -0.7493
C -1.0436 1.2891 0.1085
C -0.7578 -0.1384 0.6548
S 0.6322 -1.0894 0.0808
O 1.8439 -0.3919 0.3986
O 0.4414 -2.4259 0.5941
C 0.4211 -1.1465 -1.6590
C 1.3175 -0.4329 -2.4537
C 1.1796 -0.4339 -3.8308
C 0.1264 -1.1443 -4.4039
C -0.7581 -1.8646 -3.6191
C -0.6229 -1.8985 -2.2260
N -1.5296 -2.6060 -1.4494
H 0.9985 -1.1574 4.4979
H 1.8091 -1.4227 2.9521
H 0.1176 -1.8848 3.1228
H -1.5211 -0.0392 2.6927
H -2.1675 2.0496 1.8662
H 0.0668 3.1966 2.7550
H -0.8329 3.9154 1.4051
H 1.6617 2.1707 1.1871
H 1.4292 3.8188 0.5684
H -1.9481 1.3211 -0.4929
H -1.6103 -0.7961 0.4896
H 2.1052 0.1203 -1.9654
H 1.8725 0.1175 -4.4478
H -0.0017 -1.1460 -5.4773
H -1.5610 -2.4257 -4.0793
H -2.0772 -3.2685 -1.9724
H -1.1290 -3.0031 -0.6112

C=C/C=C(/Cc1ccccc1)C(=O)C(=O)O, C13H12O3

Vibrational wavenumbers, cm⁻¹: 28, 32, 39, 60, 68, 113, 159, 167, 209, 235, 259, 332, 346, 358, 410, 411, 477, 493, 547, 554, 624, 630, 661, 677, 712, 739, 750, 785, 829, 848, 862, 911, 933, 947, 964, 976, 989, 1007, 1019, 1026, 1050, 1068, 1100, 1137, 1172, 1199, 1212, 1217, 1239, 1254, 1322, 1331, 1335, 1363, 1388, 1414, 1460, 1481, 1488, 1534, 1620, 1633, 1655, 1666, 1712, 1839, 3043, 3104, 3147, 3151, 3170, 3173, 3187, 3196, 3208, 3214, 3247, 3638
Zero-point energy: 138.0 kcal/mol
Entropy at 298.15 K (vibrations below 60 cm^-1 counted as 60): 516.0 J/(mol K)
Rotational constants (GHz): 0.809, 0.316, 0.255

28
C13H12O3
C -1.3064 0.0271 -3.4281
C -1.7185 -0.2955 -2.1941
C -0.8687 -0.0577 -1.0432
C -1.1252 -0.3199 0.2584
C -0.1456 0.0433 1.3627
C 1.2428 0.3285 0.8622
C 1.6847 1.6404 0.7071
C 2.9604 1.9085 0.2192
C 3.8094 0.8623 -0.1209
C 3.3782 -0.4523 0.0322
C 2.1040 -0.7148 0.5198
C -2.3857 -0.9803 0.6461
O -2.9761 -1.8029 -0.0343
C -3.0518 -0.6322 1.9991
O -2.6766 0.2314 2.7403
O -4.1200 -1.3905 2.2311
H -1.9333 -0.1403 -4.2911
H -0.3285 0.4592 -3.5956
H -2.6890 -0.7446 -2.0478
H 0.0779 0.4237 -1.2656
H -0.5305 0.9010 1.9121
H -0.1104 -0.7769 2.0834
H 1.0256 2.4566 0.9738
H 3.2899 2.9321 0.1096
H 4.8010 1.0680 -0.4980
H 4.0354 -1.2709 -0.2252
H 1.7708 -1.7386 0.6351
H -4.2137 -1.9649 1.4516

C=C/C=C(\Cc1ccccc1)C(=O)C(=O)O, C13H12O3

Vibrational wavenumbers, cm⁻¹: 17, 29, 48, 62, 82, 128, 139, 183, 187, 237, 288, 340, 361, 385, 406, 411, 456, 483, 521, 612, 623, 628, 672, 680, 712, 729, 748, 781, 820, 849, 861, 923, 926, 938, 953, 966, 990, 1007, 1016, 1019, 1034, 1050, 1101, 1153, 1173, 1201, 1215, 1225, 1230, 1280, 1313, 1334, 1342, 1364, 1378, 1414, 1460, 1477, 1491, 1532, 1624, 1633, 1652, 1665, 1719, 1837, 3081, 3133, 3150, 3159, 3165, 3182, 3188, 3190, 3198, 3208, 3249, 3646
Zero-point energy: 138.2 kcal/mol
Entropy at 298.15 K (vibrations below 60 cm^-1 counted as 60): 512.2 J/(mol K)
Rotational constants (GHz): 0.615, 0.435, 0.305

28
C13H12O3
C 3.0581 2.4395 -2.2269
C 2.3998 1.7969 -1.2518
C 0.9581 1.8620 -1.1354
C 0.1947 1.2802 -0.1848
C 0.7023 0.3957 0.9236
C 0.1195 -0.9968 0.8131
C -0.6515 -1.5395 1.8383
C -1.1861 -2.8193 1.7180
C -0.9574 -3.5675 0.5697
C -0.1900 -3.0316 -0.4606
C 0.3414 -1.7542 -0.3389
C -1.2631 1.4960 -0.3246
O -1.8128 1.7283 -1.3869
C -2.1801 1.4933 0.9191
O -1.7901 1.4817 2.0528
O -3.4651 1.5598 0.5855
H 2.5278 3.0369 -2.9563
H 4.1326 2.3808 -2.3139
H 2.9577 1.2087 -0.5361
H 0.4448 2.4446 -1.8926
H 0.4426 0.8228 1.8889
H 1.7878 0.3378 0.8681
H -0.8445 -0.9513 2.7252
H -1.7849 -3.2274 2.5200
H -1.3763 -4.5591 0.4748
H -0.0084 -3.6070 -1.3574
H 0.9306 -1.3362 -1.1462
H -3.4875 1.6250 -0.3846

C#CC[C@H](O)[C@H](O)CB(O)O, C6H11BO4

Vibrational wavenumbers, cm⁻¹: 41, 56, 74, 102, 143, 200, 243, 272, 299, 320, 335, 353, 370, 399, 440, 451, 534, 576, 616, 647, 665, 714, 722, 786, 860, 880, 900, 964, 1009, 1040, 1063, 1073, 1102, 1123, 1173, 1217, 1252, 1262, 1285, 1308, 1353, 1384, 1414, 1432, 1441, 1458, 1472, 1477, 2174, 3007, 3020, 3029, 3052, 3085, 3104, 3461, 3780, 3804, 3834, 3852
Zero-point energy: 110.8 kcal/mol
Entropy at 298.15 K (vibrations below 60 cm^-1 counted as 60): 457.9 J/(mol K)
Rotational constants (GHz): 1.736, 0.654, 0.574

22
C6H11BO4
C -2.4383 -2.9290 1.3072
C -1.4075 -2.5033 0.8491
C -0.1871 -1.8991 0.3207
C -0.0084 -0.4862 0.8839
O -1.1189 0.3268 0.5653
C 1.2373 0.1829 0.3274
O 1.5160 1.2937 1.1929
C 1.0942 0.6373 -1.1203
B 0.0877 1.8354 -1.3832
O -0.5413 1.8677 -2.5938
O -0.0849 2.8804 -0.5301
H -3.3374 -3.3336 1.7009
H -0.2509 -1.8548 -0.7669
H 0.6740 -2.5147 0.5853
H 0.1132 -0.5530 1.9692
H -1.9121 -0.1175 0.8786
H 2.0524 -0.5420 0.4215
H 2.3835 1.6335 0.9619
H 2.0822 0.9596 -1.4691
H 0.8297 -0.2092 -1.7559
H -1.0946 2.6484 -2.6686
H 0.3111 2.6767 0.3242